Tautomeric equilibria (computed, isolated molecules, 298.15 K, from a machine-learned potential, ±0.4 kcal/mol):

| tautomer A | tautomer B | ΔH (A to B) (kcal/mol) | ΔG (A to B) (kcal/mol) | B at equilibrium (%) |
| --- | --- | --- | --- | --- |
| CN(C)C=C(S)B(O)O | CN(C)CC(=S)B(O)O | 4.8 | 6.3 | <1 |